Calculated electron affinities of radicals (gas phase, 298.15 K, from a machine-learned potential, ±0.5 kcal/mol)

| radical | anion | electron affinity (kcal/mol) |
| --- | --- | --- |
| [CH2]C(=O)Oc1ccnc(C=C)c1 | C=Cc1cc(OC([CH2-])=O)ccn1 | 57.8 |